Computed positions (Å), relaxed molecules. Atoms in the order of the SMILES, hydrogens last

C#C/C=N\C(=O)CC#C

Bonds of each atom but hydrogen, with their lengths:
C1: C2 1.206, H10 1.062
C2: C1 1.206, C3 1.432
C3: C2 1.432, N4 1.274, H11 1.085
N4: C3 1.274, C5 1.405
C5: N4 1.405, O6 1.203, C7 1.522
O6: C5 1.203
C7: C5 1.522, C8 1.458, H12 1.092, H13 1.087
C8: C7 1.458, C9 1.204
C9: C8 1.204, H14 1.062

Angles: C1–C2–C3 179°, C2–C3–N4 125°, C3–N4–C5 121°, N4–C5–O6 123°, N4–C5–C7 114°, O6–C5–C7 123°, C5–C7–C8 113°, C7–C8–C9 179°

C3=N4 Z: C2 and C5 on the same side

{"atoms": ["C", "C", "C", "N", "C", "O", "C", "C", "C", "H", "H", "H", "H", "H"],
 "positions": [[1.521, -1.293, 1.883], [0.576, -0.549, 1.789], [-0.554, 0.326, 1.692], [-0.728, 1.205, 0.786], [0.239, 1.409, -0.212], [1.231, 2.066, -0.033], [-0.16, 0.874, -1.58], [-0.619, -0.51, -1.551], [-0.984, -1.657, -1.511], [2.362, -1.937, 1.955], [-1.32, 0.226, 2.454], [-0.959, 1.517, -1.956], [0.703, 0.988, -2.231], [-1.307, -2.668, -1.482]]}

COC(=O)C/C=C/C(C)(C)C

Bonds of each atom but hydrogen, with their lengths:
C1: O2 1.431, H12 1.087, H13 1.086, H14 1.083
O2: C1 1.431, C3 1.344
C3: O2 1.344, O4 1.204, C5 1.509
O4: C3 1.204
C5: C3 1.509, C6 1.496, H15 1.094, H16 1.088
C6: C5 1.496, C7 1.332, H17 1.082
C7: C6 1.332, C8 1.506, H18 1.089
C8: C7 1.506, C9 1.532, C10 1.523, C11 1.532
C9: C8 1.532, H19 1.091, H20 1.091, H21 1.090
C10: C8 1.523, H22 1.090, H23 1.090, H24 1.091
C11: C8 1.532, H25 1.090, H26 1.091, H27 1.090

Angles: C1–O2–C3 114°, O2–C3–O4 123°, O2–C3–C5 111°, O4–C3–C5 126°, C3–C5–C6 112°, C5–C6–C7 123°, C6–C7–C8 127°, C7–C8–C9 108°, C7–C8–C10 112°, C7–C8–C11 108°, C9–C8–C10 109°, C9–C8–C11 109°, C10–C8–C11 109°

C6=C7 E: C5 and C8 on opposite sides

{"atoms": ["C", "O", "C", "O", "C", "C", "C", "C", "C", "C", "C", "H", "H", "H", "H", "H", "H", "H", "H", "H", "H", "H", "H", "H", "H", "H", "H"],
 "positions": [[1.663, 0.738, 4.671], [1.761, 1.116, 3.294], [1.338, 0.178, 2.429], [0.898, -0.889, 2.771], [1.528, 0.634, 1.003], [0.692, -0.146, 0.039], [-0.11, 0.428, -0.857], [-0.985, -0.269, -1.866], [-0.556, 0.177, -3.267], [-0.891, -1.786, -1.766], [-2.433, 0.169, -1.626], [2.263, -0.148, 4.863], [0.629, 0.529, 4.931], [2.038, 1.585, 5.233], [2.593, 0.502, 0.788], [1.327, 1.701, 0.94], [0.762, -1.223, 0.111], [-0.161, 1.515, -0.884], [-0.604, 1.263, -3.363], [-1.212, -0.258, -4.022], [0.467, -0.136, -3.477], [-1.198, -2.137, -0.781], [0.125, -2.133, -1.953], [-1.545, -2.246, -2.508], [-2.77, -0.139, -0.636], [-3.094, -0.279, -2.37], [-2.529, 1.253, -1.696]]}

CN(CCl)C(=O)CP(C)C

Bonds of each atom but hydrogen, with their lengths:
C1: N2 1.454, H11 1.090, H12 1.083, H13 1.089
N2: C1 1.454, C3 1.411, C5 1.381
C3: N2 1.411, Cl4 1.824, H14 1.080, H15 1.084
Cl4: C3 1.824
C5: N2 1.381, O6 1.216, C7 1.509
O6: C5 1.216
C7: C5 1.509, P8 1.858, H16 1.091, H17 1.088
P8: C7 1.858, C9 1.833, C10 1.835
C9: P8 1.833, H18 1.090, H19 1.090, H20 1.089
C10: P8 1.835, H21 1.091, H22 1.089, H23 1.091

Angles: C1–N2–C3 117°, C1–N2–C5 119°, C3–N2–C5 122°, N2–C3–Cl4 113°, N2–C5–O6 121°, N2–C5–C7 118°, O6–C5–C7 121°, C5–C7–P8 112°, C7–P8–C9 99°, C7–P8–C10 98°, C9–P8–C10 100°

{"atoms": ["C", "N", "C", "Cl", "C", "O", "C", "P", "C", "C", "H", "H", "H", "H", "H", "H", "H", "H", "H", "H", "H", "H", "H"],
 "positions": [[1.795, 2.462, 0.913], [0.685, 1.594, 0.555], [-0.54, 2.224, 0.25], [-1.475, 2.723, 1.735], [0.771, 0.25, 0.862], [1.815, -0.245, 1.242], [-0.46, -0.596, 0.651], [-0.74, -0.971, -1.147], [0.746, -1.998, -1.456], [-1.996, -2.292, -0.935], [1.572, 3.01, 1.829], [2.674, 1.848, 1.067], [1.975, 3.17, 0.106], [-1.198, 1.584, -0.32], [-0.356, 3.147, -0.288], [-1.353, -0.112, 1.048], [-0.29, -1.523, 1.195], [0.679, -2.423, -2.457], [0.841, -2.802, -0.726], [1.638, -1.375, -1.408], [-2.196, -2.753, -1.903], [-2.926, -1.859, -0.571], [-1.66, -3.061, -0.238]]}

C[S@](=O)C=C=CCO

Bonds of each atom but hydrogen, with their lengths:
C1: S2 1.797, H9 1.088, H10 1.086, H11 1.090
S2: C1 1.797, O3 1.486, C4 1.801
O3: S2 1.486
C4: S2 1.801, C5 1.302, H12 1.082
C5: C4 1.302, C6 1.307
C6: C5 1.307, C7 1.512, H13 1.083
C7: C6 1.512, O8 1.403, H14 1.094, H15 1.091
O8: C7 1.403, H16 0.971

Angles: C1–S2–O3 106°, C1–S2–C4 94°, O3–S2–C4 106°, S2–C4–C5 115°, C4–C5–C6 165°, C5–C6–C7 121°, C6–C7–O8 113°

{"atoms": ["C", "S", "O", "C", "C", "C", "C", "O", "H", "H", "H", "H", "H", "H", "H", "H"],
 "positions": [[1.617, 2.141, 0.104], [1.91, 0.368, 0.09], [1.359, -0.139, -1.194], [0.662, 0.014, 1.34], [-0.183, -0.929, 1.036], [-0.944, -1.792, 0.415], [-1.9, -1.342, -0.666], [-1.585, -0.072, -1.172], [0.568, 2.32, -0.123], [2.259, 2.571, -0.659], [1.882, 2.537, 1.084], [0.64, 0.633, 2.227], [-0.852, -2.852, 0.618], [-1.878, -2.104, -1.451], [-2.921, -1.294, -0.285], [-0.633, -0.064, -1.361]]}

CS(=O)(=O)O[C@H]1CCC[C@@H]1C1CC1

Bonds of each atom but hydrogen, with their lengths:
C1: S2 1.755, H14 1.085, H15 1.085, H16 1.088
S2: C1 1.755, O3 1.425, O4 1.429, O5 1.578
O3: S2 1.425
O4: S2 1.429
O5: S2 1.578, C6 1.466
C6: O5 1.466, C7 1.521, C10 1.526, H17 1.087
C7: C6 1.521, C8 1.548, H18 1.088, H19 1.089
C8: C7 1.548, C9 1.543, H20 1.088, H21 1.088
C9: C8 1.543, C10 1.532, H22 1.089, H23 1.089
C10: C6 1.526, C9 1.532, C11 1.509, H24 1.092
C11: C10 1.509, C12 1.502, C13 1.501, H25 1.082
C12: C11 1.502, C13 1.506, H26 1.079, H27 1.079
C13: C11 1.501, C12 1.506, H28 1.080, H29 1.079

Angles: C1–S2–O3 109°, C1–S2–O4 110°, C1–S2–O5 98°, O3–S2–O4 119°, O3–S2–O5 109°, O4–S2–O5 109°, S2–O5–C6 117°, O5–C6–C7 105°, O5–C6–C10 111°, C7–C6–C10 104°, C6–C7–C8 106°, C7–C8–C9 106°, C8–C9–C10 105°, C6–C10–C9 102°, C6–C10–C11 110°, C9–C10–C11 113°, C10–C11–C12 119°, C10–C11–C13 119°, C12–C11–C13 60°, C11–C12–C13 60°, C11–C13–C12 60°

{"atoms": ["C", "S", "O", "O", "O", "C", "C", "C", "C", "C", "C", "C", "C", "H", "H", "H", "H", "H", "H", "H", "H", "H", "H", "H", "H", "H", "H", "H", "H"],
 "positions": [[-0.181, -3.874, -1.207], [-0.839, -2.323, -0.714], [-1.666, -1.822, -1.761], [-1.368, -2.418, 0.61], [0.51, -1.505, -0.672], [0.615, -0.424, 0.313], [2.018, 0.14, 0.147], [1.904, 1.227, -0.949], [0.399, 1.35, -1.265], [-0.308, 0.734, -0.054], [-0.415, 1.69, 1.108], [-1.38, 1.373, 2.215], [-1.667, 2.503, 1.262], [0.473, -4.243, -0.424], [0.354, -3.74, -2.141], [-1.033, -4.536, -1.346], [0.408, -0.851, 1.291], [2.723, -0.651, -0.099], [2.329, 0.573, 1.097], [2.473, 0.959, -1.837], [2.307, 2.171, -0.587], [0.152, 0.774, -2.155], [0.086, 2.379, -1.433], [-1.31, 0.377, -0.3], [0.505, 2.181, 1.398], [-1.102, 1.624, 3.227], [-1.962, 0.47, 2.111], [-2.446, 2.352, 0.529], [-1.578, 3.512, 1.633]]}

N#Cc1ccc(/C=C(\O)CO)cc1

Bonds of each atom but hydrogen, with their lengths:
N1: C2 1.158
C2: N1 1.158, C3 1.433
C3: C2 1.433, C4 1.396, C13 1.396
C4: C3 1.396, C5 1.386, H14 1.081
C5: C4 1.386, C6 1.403, H15 1.076
C6: C5 1.403, C7 1.459, C12 1.402
C7: C6 1.459, C8 1.342, H16 1.082
C8: C7 1.342, O9 1.356, C10 1.500
O9: C8 1.356, H17 0.966
C10: C8 1.500, O11 1.424, H18 1.089, H19 1.090
O11: C10 1.424, H20 0.961
C12: C6 1.402, C13 1.385, H21 1.082
C13: C3 1.396, C12 1.385, H22 1.080

Angles: N1–C2–C3 180°, C2–C3–C4 120°, C2–C3–C13 120°, C4–C3–C13 120°, C3–C4–C5 120°, C4–C5–C6 121°, C5–C6–C7 124°, C5–C6–C12 118°, C7–C6–C12 118°, C6–C7–C8 129°, C7–C8–O9 123°, C7–C8–C10 123°, O9–C8–C10 114°, C8–C10–O11 111°, C6–C12–C13 121°, C3–C13–C12 120°

C7=C8 Z: C6 and O9 on the same side

{"atoms": ["N", "C", "C", "C", "C", "C", "C", "C", "O", "C", "O", "C", "C", "H", "H", "H", "H", "H", "H", "H", "H", "H"],
 "positions": [[4.012, 1.736, -3.758], [3.224, 1.306, -3.026], [2.25, 0.776, -2.119], [1.732, 1.577, -1.1], [0.786, 1.071, -0.222], [0.333, -0.251, -0.346], [-0.669, -0.854, 0.527], [-1.351, -0.299, 1.541], [-1.201, 0.994, 1.922], [-2.315, -1.072, 2.392], [-3.448, -0.273, 2.718], [0.87, -1.043, -1.37], [1.816, -0.544, -2.25], [2.074, 2.598, -1.0], [0.397, 1.7, 0.56], [-0.896, -1.895, 0.336], [-1.934, 1.192, 2.52], [-2.596, -2.003, 1.903], [-1.853, -1.307, 3.351], [-3.988, -0.179, 1.929], [0.535, -2.066, -1.477], [2.219, -1.166, -3.035]]}